Relaxed molecules, computed positions (Å). Atoms in the order of the SMILES, hydrogens last

{"atoms": ["C", "C", "C", "N", "C", "C", "C", "C", "C", "C", "C", "C", "C", "H", "H", "H", "H", "H", "H", "H", "H", "H", "H", "H", "H", "H", "H", "H", "H", "H", "H", "H"],
 "positions": [[0.236, 4.089, 1.697], [-0.329, 3.427, 0.688], [-0.209, 1.941, 0.502], [0.507, 1.698, -0.741], [1.007, 0.429, -1.011], [0.705, -0.714, -0.379], [1.234, -2.034, -0.809], [1.911, -2.957, 0.238], [1.275, -4.168, -0.476], [0.241, -3.194, -1.082], [-1.597, 1.32, 0.483], [-2.119, 0.821, 1.603], [-2.337, 1.345, -0.818], [0.121, 5.158, 1.802], [0.821, 3.572, 2.445], [-0.912, 3.959, -0.056], [0.341, 1.524, 1.356], [1.158, 2.433, -0.961], [1.679, 0.407, -1.862], [0.027, -0.71, 0.466], [1.898, -1.914, -1.669], [1.464, -2.801, 1.22], [2.995, -2.912, 0.329], [0.907, -4.987, 0.136], [1.937, -4.566, -1.243], [-0.089, -3.35, -2.107], [-0.632, -3.098, -0.435], [-1.554, 0.804, 2.526], [-3.124, 0.424, 1.626], [-2.378, 2.354, -1.231], [-3.354, 0.98, -0.687], [-1.827, 0.723, -1.554]]}

Bonds of each atom but hydrogen, with their lengths:
C1: C2 1.332, H14 1.080, H15 1.081
C2: C1 1.332, C3 1.502, H16 1.085
C3: C2 1.502, N4 1.455, C11 1.521, H17 1.098
N4: C3 1.455, C5 1.390, H18 1.006
C5: N4 1.390, C6 1.341, H19 1.085
C6: C5 1.341, C7 1.486, H20 1.083
C7: C6 1.486, C8 1.551, C10 1.551, H21 1.093
C8: C7 1.551, C9 1.543, H22 1.090, H23 1.089
C9: C8 1.543, C10 1.544, H24 1.087, H25 1.089
C10: C7 1.551, C9 1.544, H26 1.088, H27 1.091
C11: C3 1.521, C12 1.333, C13 1.497
C12: C11 1.333, H28 1.082, H29 1.081
C13: C11 1.497, H30 1.091, H31 1.088, H32 1.090

Double bonds: C1=C2, C5=C6, C11=C12

SMILES: C=C[C@H](N/C=C/C1CCC1)C(=C)C

---

{"atoms": ["C", "C", "O", "C", "C", "O", "O", "C", "O", "C", "C", "C", "C", "C", "C", "C", "C", "H", "H", "H", "H", "H", "H", "H", "H", "H", "H", "H", "H", "H", "H"],
 "positions": [[0.387, 1.089, -2.151], [-1.005, 1.001, -1.602], [-1.606, -0.045, -1.496], [-1.639, 2.315, -1.176], [-2.771, 2.173, -0.188], [-3.812, 2.745, -0.279], [-2.609, 1.281, 0.856], [-1.367, 0.892, 1.282], [-0.394, 1.588, 1.188], [-1.427, -0.474, 1.891], [-0.056, -0.983, 2.323], [0.88, -1.245, 1.169], [0.576, -2.217, 0.216], [1.44, -2.474, -0.841], [2.628, -1.762, -0.96], [2.941, -0.789, -0.018], [2.07, -0.532, 1.035], [0.474, 1.912, -2.86], [1.063, 1.294, -1.318], [0.667, 0.148, -2.614], [-0.882, 2.979, -0.765], [-2.064, 2.793, -2.06], [-2.12, -0.429, 2.733], [-1.888, -1.128, 1.149], [0.399, -0.262, 3.0], [-0.202, -1.907, 2.885], [-0.346, -2.78, 0.297], [1.185, -3.23, -1.571], [3.305, -1.964, -1.779], [3.862, -0.227, -0.103], [2.309, 0.236, 1.76]]}

Bonds of each atom but hydrogen, with their lengths:
C1: C2 1.499, H18 1.090, H19 1.092, H20 1.085
C2: C1 1.499, O3 1.211, C4 1.520
O3: C2 1.211
C4: C2 1.520, C5 1.509, H21 1.088, H22 1.091
C5: C4 1.509, O6 1.191, O7 1.383
O6: C5 1.191
O7: C5 1.383, C8 1.369
C8: O7 1.369, O9 1.200, C10 1.497
O9: C8 1.200
C10: C8 1.497, C11 1.525, H23 1.091, H24 1.091
C11: C10 1.525, C12 1.509, H25 1.089, H26 1.091
C12: C11 1.509, C13 1.395, C17 1.394
C13: C12 1.395, C14 1.389, H27 1.083
C14: C13 1.389, C15 1.390, H28 1.081
C15: C14 1.390, C16 1.390, H29 1.082
C16: C15 1.390, C17 1.391, H30 1.082
C17: C12 1.394, C16 1.391, H31 1.083

Double bonds: C2=O3, C5=O6, C8=O9
Aromatic bonds: C12:C13, C12:C17, C13:C14, C14:C15, C15:C16, C16:C17

SMILES: CC(=O)CC(=O)OC(=O)CCc1ccccc1

---

{"atoms": ["C", "P", "C", "C", "C", "C", "C", "C", "C", "C", "C", "C", "C", "N", "O", "H", "H", "H", "H", "H", "H", "H", "H", "H", "H", "H", "H", "H", "H"],
 "positions": [[2.113, 0.33, -4.205], [0.969, -0.8, -3.315], [2.178, -2.07, -2.766], [0.819, 0.133, -1.763], [-0.272, 0.515, -1.051], [0.261, 1.227, 0.061], [-0.47, 1.862, 1.199], [-1.174, 0.837, 2.057], [-0.44, -0.171, 2.683], [-1.075, -1.115, 3.478], [-2.455, -1.067, 3.655], [-3.194, -0.069, 3.034], [-2.553, 0.878, 2.237], [1.568, 1.262, 0.019], [1.935, 0.571, -1.135], [2.437, -0.161, -5.124], [1.584, 1.242, -4.476], [2.984, 0.582, -3.604], [2.527, -2.613, -3.645], [3.03, -1.627, -2.253], [1.686, -2.78, -2.103], [-1.304, 0.315, -1.28], [0.254, 2.42, 1.792], [-1.198, 2.573, 0.808], [0.632, -0.213, 2.539], [-0.494, -1.889, 3.959], [-2.949, -1.802, 4.275], [-4.265, -0.025, 3.164], [-3.133, 1.655, 1.755]]}

Bonds of each atom but hydrogen, with their lengths:
C1: P2 1.838, H16 1.091, H17 1.089, H18 1.088
P2: C1 1.838, C3 1.837, C4 1.817
C3: P2 1.837, H19 1.091, H20 1.089, H21 1.089
C4: P2 1.817, C5 1.358, O15 1.353
C5: C4 1.358, C6 1.424, H22 1.076
C6: C5 1.424, C7 1.494, N14 1.308
C7: C6 1.494, C8 1.511, H23 1.090, H24 1.090
C8: C7 1.511, C9 1.395, C13 1.391
C9: C8 1.395, C10 1.388, H25 1.082
C10: C9 1.388, C11 1.392, H26 1.081
C11: C10 1.392, C12 1.388, H27 1.081
C12: C11 1.388, C13 1.394, H28 1.080
C13: C8 1.391, C12 1.394, H29 1.083
N14: C6 1.308, O15 1.394
O15: C4 1.353, N14 1.394

Aromatic bonds: C4:C5, C4:O15, C5:C6, C6:N14, C8:C9, C8:C13, C9:C10, C10:C11, C11:C12, C12:C13, N14:O15

SMILES: CP(C)c1cc(Cc2ccccc2)no1

---

{"atoms": ["C", "O", "C", "C", "O", "C", "C", "O", "C", "C", "C", "C", "N", "O", "O", "C", "C", "H", "H", "H", "H", "H", "H", "H", "H", "H", "H", "H"],
 "positions": [[4.294, -2.711, 1.384], [3.352, -1.766, 0.925], [2.037, -2.227, 1.105], [0.999, -1.229, 0.615], [-0.168, -1.572, 0.66], [1.496, 0.07, 0.16], [0.753, 1.124, -0.244], [1.33, 2.328, -0.483], [-0.701, 1.195, -0.482], [-1.367, 0.205, -1.203], [-2.724, 0.32, -1.46], [-3.398, 1.43, -0.977], [-4.837, 1.554, -1.242], [-5.373, 0.663, -1.883], [-5.411, 2.541, -0.806], [-2.764, 2.432, -0.259], [-1.402, 2.314, -0.027], [4.201, -3.653, 0.837], [4.162, -2.908, 2.451], [5.281, -2.292, 1.214], [1.868, -3.163, 0.561], [1.828, -2.419, 2.165], [2.566, 0.209, 0.236], [2.266, 2.273, -0.266], [-0.824, -0.654, -1.566], [-3.258, -0.429, -2.022], [-3.33, 3.278, 0.094], [-0.879, 3.087, 0.514]]}

Bonds of each atom but hydrogen, with their lengths:
C1: O2 1.411, H18 1.093, H19 1.093, H20 1.086
O2: C1 1.411, C3 1.405
C3: O2 1.405, C4 1.521, H21 1.096, H22 1.097
C4: C3 1.521, O5 1.217, C6 1.463
O5: C4 1.217
C6: C4 1.463, C7 1.351, H23 1.082
C7: C6 1.351, O8 1.356, C9 1.475
O8: C7 1.356, H24 0.962
C9: C7 1.475, C10 1.394, C17 1.397
C10: C9 1.394, C11 1.386, H25 1.079
C11: C10 1.386, C12 1.386, H26 1.078
C12: C11 1.386, N13 1.468, C16 1.386
N13: C12 1.468, O14 1.221, O15 1.222
O14: N13 1.221
O15: N13 1.222
C16: C12 1.386, C17 1.387, H27 1.077
C17: C9 1.397, C16 1.387, H28 1.079

Double bonds: C4=O5, C6=C7, N13=O14
Aromatic bonds: C9:C10, C9:C17, C10:C11, C11:C12, C12:C16, C16:C17

SMILES: COCC(=O)/C=C(/O)c1ccc([N+](=O)[O-])cc1